**Conformers, calculated (isolated molecules, atoms numbered as in the SMILES, hydrogens last, ±0.4 kJ/mol)**

COCCOC[C@@H]1[C@H](NC(C)=O)NCC[C@@H]1C#N

conformer,shape,ΔE (kJ/mol)
1,C1-O2-C3-C4 174°; O2-C3-C4-O5 -77°; C3-C4-O5-C6 81°; C4-O5-C6-C7 -170°; O5-C6-C7-C8 -177°; C6 on C7 equatorial; N9 on C8 axial; C17 on C16 axial,0.00
2,C1-O2-C3-C4 180°; O2-C3-C4-O5 73°; C3-C4-O5-C6 -80°; C4-O5-C6-C7 -168°; O5-C6-C7-C8 -172°; C6 on C7 equatorial; N9 on C8 axial; C17 on C16 axial,3.77
3,C1-O2-C3-C4 174°; O2-C3-C4-O5 -74°; C3-C4-O5-C6 83°; C4-O5-C6-C7 -177°; O5-C6-C7-C8 -79°; C6 on C7 axial; N9 on C8 equatorial; C17 on C16 equatorial; hydrogen bond N9-H···O5 2.01 Å,6.58
4,C1-O2-C3-C4 178°; O2-C3-C4-O5 -68°; C3-C4-O5-C6 -174°; C4-O5-C6-C7 -176°; O5-C6-C7-C8 -71°; C6 on C7 axial; N9 on C8 equatorial; C17 on C16 equatorial; hydrogen bond N9-H···O5 1.97 Å,8.12

COCCOC[C@@H]1[C@H](NC(C)=O)NCC[C@H]1C#N

conformer,shape,ΔE (kJ/mol)
1,C1-O2-C3-C4 -179°; O2-C3-C4-O5 -179°; C3-C4-O5-C6 -177°; C4-O5-C6-C7 175°; O5-C6-C7-C8 76°; C6 on C7 equatorial; N9 on C8 axial; C17 on C16 equatorial; hydrogen bond N9-H···O5 2.01 Å; hydrogen bond N13-H···O12 2.26 Å,0.00
2,C1-O2-C3-C4 -97°; O2-C3-C4-O5 69°; C3-C4-O5-C6 -169°; C4-O5-C6-C7 176°; O5-C6-C7-C8 -44°; C6 on C7 equatorial; N9 on C8 axial; C17 on C16 equatorial,12.89
3,C1-O2-C3-C4 177°; O2-C3-C4-O5 -65°; C3-C4-O5-C6 169°; C4-O5-C6-C7 -170°; O5-C6-C7-C8 76°; hydrogen bond N9-H···O5 2.04 Å,18.92
4,C1-O2-C3-C4 178°; O2-C3-C4-O5 -71°; C3-C4-O5-C6 173°; C4-O5-C6-C7 -178°; O5-C6-C7-C8 172°; C6 on C7 axial; N9 on C8 equatorial; C17 on C16 axial,22.32
5,C1-O2-C3-C4 69°; O2-C3-C4-O5 62°; C3-C4-O5-C6 174°; C4-O5-C6-C7 163°; O5-C6-C7-C8 -71°; C6 on C7 equatorial; N9 on C8 axial; C17 on C16 equatorial,25.07

CSc1nc2ccc(CN)cc2[nH]1

conformer,shape,ΔE (kJ/mol)
1,C1-S2-C3-N4 0°; C7-C8-C9-N10 -148°; C8-C9-N10-H21 67°,0.00
2,C1-S2-C3-N4 -1°; C7-C8-C9-N10 80°; C8-C9-N10-H21 56°,1.00

CC(=O)[C@@](O)(C#N)C[Si](C)(C)C

conformer,shape,ΔE (kJ/mol)
1,C1-C2-C4-O5 179°; C2-C4-O5-H16 6°; C2-C4-C8-Si9 165°; C4-C8-Si9-C10 -81°; hydrogen bond O5-H···O3 1.94 Å,0.00
2,C1-C2-C4-O5 174°; C2-C4-O5-H16 15°; C2-C4-C8-Si9 72°; C4-C8-Si9-C10 -45°; hydrogen bond O5-H···O3 1.97 Å,3.24
3,C1-C2-C4-O5 180°; C2-C4-O5-H16 6°; C2-C4-C8-Si9 -103°; C4-C8-Si9-C10 51°; hydrogen bond O5-H···O3 1.92 Å,14.75
4,C1-C2-C4-O5 -80°; C2-C4-O5-H16 -75°; C2-C4-C8-Si9 -71°; C4-C8-Si9-C10 151°,16.92

C[S@@](=O)c1cc([Si](C)(C)C)no1

conformer,shape,ΔE (kJ/mol)
1,C1-S2-C4-C5 -121°; C5-C6-Si7-C8 35°,0.00
2,C1-S2-C4-C5 -120°; C5-C6-Si7-C8 131°,0.43
3,C1-S2-C4-C5 137°; C5-C6-Si7-C8 35°,6.93
4,C1-S2-C4-C5 140°; C5-C6-Si7-C8 139°,7.20

C#C[C@@H](C=C)N/C=C/Br

conformer,shape,ΔE (kJ/mol)
1,C2-C3-C4-C5 3°; C2-C3-N6-C7 64°; C3-N6-C7-C8 9°,0.00
2,C2-C3-C4-C5 0°; C2-C3-N6-C7 67°; C3-N6-C7-C8 -141°,3.28
3,C2-C3-C4-C5 140°; C2-C3-N6-C7 65°; C3-N6-C7-C8 10°,3.95
4,C2-C3-C4-C5 -1°; C2-C3-N6-C7 -61°; C3-N6-C7-C8 141°,4.92
5,C2-C3-C4-C5 -117°; C2-C3-N6-C7 172°; C3-N6-C7-C8 -12°,6.62